Bond lengths and angles (calculated, isolated molecules, atoms numbered as in the SMILES, hydrogens last)

C=C[C@]1(N)[C@H](C#N)CCC[C@@H]1S(C)(=O)=O

{"bond": "C1=C2", "length_angstrom": 1.331}
{"bond": "C2-C3", "length_angstrom": 1.515}
{"bond": "C3-N4", "length_angstrom": 1.452}
{"bond": "C3-C5", "length_angstrom": 1.561}
{"bond": "C5-C6", "length_angstrom": 1.465}
{"bond": "C6#N7", "length_angstrom": 1.157}
{"bond": "C5-C8", "length_angstrom": 1.530}
{"bond": "C8-C9", "length_angstrom": 1.521}
{"bond": "C9-C10", "length_angstrom": 1.523}
{"bond": "C10-C11", "length_angstrom": 1.530}
{"bond": "C11-S12", "length_angstrom": 1.805}
{"bond": "S12-C13", "length_angstrom": 1.767}
{"bond": "S12=O14", "length_angstrom": 1.437}
{"bond": "S12=O15", "length_angstrom": 1.434}
{"bond": "C11-C3", "length_angstrom": 1.548}
{"bond": "C1-H16", "length_angstrom": 1.080}
{"bond": "C1-H17", "length_angstrom": 1.080}
{"bond": "C2-H18", "length_angstrom": 1.085}
{"bond": "N4-H19", "length_angstrom": 1.013}
{"bond": "N4-H20", "length_angstrom": 1.012}
{"bond": "C5-H21", "length_angstrom": 1.093}
{"bond": "C8-H22", "length_angstrom": 1.091}
{"bond": "C8-H23", "length_angstrom": 1.090}
{"bond": "C9-H24", "length_angstrom": 1.093}
{"bond": "C9-H25", "length_angstrom": 1.090}
{"bond": "C10-H26", "length_angstrom": 1.092}
{"bond": "C10-H27", "length_angstrom": 1.090}
{"bond": "C11-H28", "length_angstrom": 1.095}
{"bond": "C13-H29", "length_angstrom": 1.088}
{"bond": "C13-H30", "length_angstrom": 1.085}
{"bond": "C13-H31", "length_angstrom": 1.085}

{"angle": "C1-C2-C3", "value_degrees": 124.8}
{"angle": "C2-C3-N4", "value_degrees": 115.5}
{"angle": "C2-C3-C5", "value_degrees": 109.5}
{"angle": "C2-C3-C11", "value_degrees": 111.7}
{"angle": "N4-C3-C5", "value_degrees": 105.4}
{"angle": "N4-C3-C11", "value_degrees": 108.5}
{"angle": "C5-C3-C11", "value_degrees": 105.7}
{"angle": "C3-C5-C6", "value_degrees": 109.4}
{"angle": "C3-C5-C8", "value_degrees": 114.9}
{"angle": "C6-C5-C8", "value_degrees": 111.0}
{"angle": "C5-C6-N7", "value_degrees": 179.3}
{"angle": "C5-C8-C9", "value_degrees": 109.7}
{"angle": "C8-C9-C10", "value_degrees": 110.7}
{"angle": "C9-C10-C11", "value_degrees": 110.8}

OC[C@@H]1C[C@H]1/C=C/c1ccccc1

{"bond": "O1-C2", "length_angstrom": 1.419}
{"bond": "C2-C3", "length_angstrom": 1.498}
{"bond": "C3-C4", "length_angstrom": 1.501}
{"bond": "C4-C5", "length_angstrom": 1.513}
{"bond": "C5-C6", "length_angstrom": 1.480}
{"bond": "C6=C7", "length_angstrom": 1.338}
{"bond": "C7-C8", "length_angstrom": 1.468}
{"bond": "C8:C9", "length_angstrom": 1.397}
{"bond": "C9:C10", "length_angstrom": 1.390}
{"bond": "C10:C11", "length_angstrom": 1.389}
{"bond": "C11:C12", "length_angstrom": 1.393}
{"bond": "C12:C13", "length_angstrom": 1.387}
{"bond": "C5-C3", "length_angstrom": 1.502}
{"bond": "C13:C8", "length_angstrom": 1.400}
{"bond": "O1-H14", "length_angstrom": 0.960}
{"bond": "C2-H15", "length_angstrom": 1.089}
{"bond": "C2-H16", "length_angstrom": 1.096}
{"bond": "C3-H17", "length_angstrom": 1.081}
{"bond": "C4-H18", "length_angstrom": 1.079}
{"bond": "C4-H19", "length_angstrom": 1.081}
{"bond": "C5-H20", "length_angstrom": 1.085}
{"bond": "C6-H21", "length_angstrom": 1.085}
{"bond": "C7-H22", "length_angstrom": 1.085}
{"bond": "C9-H23", "length_angstrom": 1.082}
{"bond": "C10-H24", "length_angstrom": 1.081}
{"bond": "C11-H25", "length_angstrom": 1.081}
{"bond": "C12-H26", "length_angstrom": 1.081}
{"bond": "C13-H27", "length_angstrom": 1.081}

{"angle": "O1-C2-C3", "value_degrees": 112.2}
{"angle": "C2-C3-C4", "value_degrees": 119.7}
{"angle": "C2-C3-C5", "value_degrees": 118.4}
{"angle": "C4-C3-C5", "value_degrees": 60.5}
{"angle": "C3-C4-C5", "value_degrees": 59.8}
{"angle": "C4-C5-C6", "value_degrees": 120.2}
{"angle": "C4-C5-C3", "value_degrees": 59.7}
{"angle": "C6-C5-C3", "value_degrees": 122.2}
{"angle": "C5-C6-C7", "value_degrees": 124.7}
{"angle": "C6-C7-C8", "value_degrees": 126.7}
{"angle": "C7-C8-C9", "value_degrees": 118.5}
{"angle": "C7-C8-C13", "value_degrees": 123.3}
{"angle": "C9-C8-C13", "value_degrees": 118.2}
{"angle": "C8-C9-C10", "value_degrees": 121.2}

C[Si](C)(C)C1(Oc2ccns2)CCNCC1

{"bond": "C1-Si2", "length_angstrom": 1.871}
{"bond": "Si2-C3", "length_angstrom": 1.866}
{"bond": "Si2-C4", "length_angstrom": 1.868}
{"bond": "Si2-C5", "length_angstrom": 1.919}
{"bond": "C5-O6", "length_angstrom": 1.475}
{"bond": "O6-C7", "length_angstrom": 1.341}
{"bond": "C7:C8", "length_angstrom": 1.373}
{"bond": "C8:C9", "length_angstrom": 1.412}
{"bond": "C9:N10", "length_angstrom": 1.319}
{"bond": "N10:S11", "length_angstrom": 1.649}
{"bond": "C5-C12", "length_angstrom": 1.530}
{"bond": "C12-C13", "length_angstrom": 1.529}
{"bond": "C13-N14", "length_angstrom": 1.458}
{"bond": "N14-C15", "length_angstrom": 1.458}
{"bond": "C15-C16", "length_angstrom": 1.529}
{"bond": "C16-C5", "length_angstrom": 1.532}
{"bond": "S11:C7", "length_angstrom": 1.731}
{"bond": "C1-H17", "length_angstrom": 1.091}
{"bond": "C1-H18", "length_angstrom": 1.092}
{"bond": "C1-H19", "length_angstrom": 1.090}
{"bond": "C3-H20", "length_angstrom": 1.090}
{"bond": "C3-H21", "length_angstrom": 1.090}
{"bond": "C3-H22", "length_angstrom": 1.091}
{"bond": "C4-H23", "length_angstrom": 1.090}
{"bond": "C4-H24", "length_angstrom": 1.091}
{"bond": "C4-H25", "length_angstrom": 1.092}
{"bond": "C8-H26", "length_angstrom": 1.078}
{"bond": "C9-H27", "length_angstrom": 1.081}
{"bond": "C12-H28", "length_angstrom": 1.095}
{"bond": "C12-H29", "length_angstrom": 1.092}
{"bond": "C13-H30", "length_angstrom": 1.092}
{"bond": "C13-H31", "length_angstrom": 1.090}
{"bond": "N14-H32", "length_angstrom": 1.014}
{"bond": "C15-H33", "length_angstrom": 1.090}
{"bond": "C15-H34", "length_angstrom": 1.091}
{"bond": "C16-H35", "length_angstrom": 1.093}
{"bond": "C16-H36", "length_angstrom": 1.092}

{"angle": "C1-Si2-C3", "value_degrees": 110.0}
{"angle": "C1-Si2-C4", "value_degrees": 108.4}
{"angle": "C1-Si2-C5", "value_degrees": 107.6}
{"angle": "C3-Si2-C4", "value_degrees": 110.1}
{"angle": "C3-Si2-C5", "value_degrees": 108.3}
{"angle": "C4-Si2-C5", "value_degrees": 112.3}
{"angle": "Si2-C5-O6", "value_degrees": 110.7}
{"angle": "Si2-C5-C12", "value_degrees": 113.7}
{"angle": "Si2-C5-C16", "value_degrees": 110.5}
{"angle": "O6-C5-C12", "value_degrees": 110.8}
{"angle": "O6-C5-C16", "value_degrees": 102.0}
{"angle": "C12-C5-C16", "value_degrees": 108.4}
{"angle": "C5-O6-C7", "value_degrees": 120.5}
{"angle": "O6-C7-C8", "value_degrees": 124.9}